Reaction enthalpies from bond strengths, computed (gas phase, 298.15 K, bond dissociation enthalpies in kcal/mol, ±0.6 kcal/mol):

CS(=O)(=O)C=NOC(=O)Cc1ccc(Cl)cc1 + CCl → CS(C)(=O)=O + O=C(Cc1ccc(Cl)cc1)ON=CCl
Broken: S-C in CS(=O)(=O)C=NOC(=O)Cc1ccc(Cl)cc1 70.0, C-Cl in CCl 83.6
Formed: S-C in CS(C)(=O)=O 72.3, C-Cl in O=C(Cc1ccc(Cl)cc1)ON=CCl 89.1
ΔH = 153.6 - 161.4 = -7.8 kcal/mol

CS(=O)(=O)CC(=O)ON=C[SiH3] + Cl → CS(=O)(=O)C(Cl)C(=O)ON=C[SiH3] + [H][H]
Broken: C-H in CS(=O)(=O)CC(=O)ON=C[SiH3] 100.1, Cl-H in Cl 103.0
Formed: C-Cl in CS(=O)(=O)C(Cl)C(=O)ON=C[SiH3] 76.7, H-H in [H][H] 104.1
ΔH = 203.1 - 180.8 = 22.3 kcal/mol

CS(=O)C=NOC(=O)CS(C)=O + Br → CS(=O)CC(=O)Br + CS(=O)C=NO
Broken: C-O in CS(=O)C=NOC(=O)CS(C)=O 73.2, Br-H in Br 87.2
Formed: C-Br in CS(=O)CC(=O)Br 67.7, O-H in CS(=O)C=NO 83.0
ΔH = 160.4 - 150.7 = 9.7 kcal/mol